Geometry and vibrations (computed, isolated molecules, Å, at the energy minimum)

c1cnc2c(c1)N[C@@H]1CCO[C@@H]21, C9H10N2O:

22
c1cnc2c(c1)N[C@@H]1CCO[C@@H]21 C9H10N2O
H -0.01 0.96 -1.45
H 0.69 3.47 1.07
C 0.42 0.81 -0.44
H 2.70 -3.16 -0.81
H -1.73 2.48 -0.46
C 0.75 -0.65 -0.33
C 0.31 2.97 0.18
H -2.18 -0.23 -0.32
H -1.42 -3.15 0.44
C 1.79 -2.63 -0.56
C -0.52 -2.64 0.13
N -1.49 -0.32 0.42
O 1.25 1.89 -0.12
H 0.67 -4.41 -0.16
H 0.30 3.67 -0.65
C -1.10 2.34 0.42
N 1.85 -1.29 -0.65
H -0.19 0.80 1.55
C -0.46 -1.26 0.06
C -0.69 0.90 0.58
C 0.65 -3.33 -0.20
H -1.60 2.78 1.28

Vibrational wavenumbers, cm⁻¹: 94, 139, 152, 226, 291, 350, 410, 440, 505, 528, 575, 653, 659, 668, 720, 773, 815, 825, 861, 899, 927, 944, 956, 989, 998, 1059, 1087, 1103, 1125, 1146, 1180, 1196, 1203, 1233, 1246, 1250, 1285, 1293, 1341, 1363, 1366, 1378, 1398, 1444, 1452, 1504, 1507, 1528, 1616, 1649, 2903, 3025, 3055, 3066, 3113, 3135, 3183, 3197, 3212, 3504
Zero-point energy: 114.0 kcal/mol
Entropy at 298.15 K (vibrations below 60 cm^-1 counted as 60): 385.0 J/(mol K)
Rotational constants (GHz): 2.424, 0.720, 0.570

O/C(=C/C(F)F)C1CC1, C6H8F2O:

17
O/C(=C/C(F)F)C1CC1 C6H8F2O
C 0.47 -0.63 -0.07
O 0.81 1.56 -0.87
H 2.59 0.03 0.04
C -0.04 0.74 -0.18
H -1.49 2.22 0.17
C -1.20 1.19 0.31
C 1.96 -0.85 0.06
C -2.16 0.34 1.06
H -0.17 -1.30 0.48
H -3.04 0.90 1.39
F -1.61 -0.22 2.18
H 1.43 -0.59 -2.06
F -2.62 -0.71 0.32
H 1.10 -2.26 -1.42
H 0.42 2.43 -0.93
H 2.27 -1.64 0.73
C 1.27 -1.22 -1.21

Vibrational wavenumbers, cm⁻¹: 46, 72, 134, 143, 260, 268, 350, 413, 489, 520, 543, 637, 740, 771, 791, 806, 842, 920, 933, 986, 1057, 1058, 1088, 1088, 1132, 1173, 1212, 1224, 1238, 1300, 1372, 1377, 1438, 1470, 1487, 1510, 1716, 3111, 3158, 3161, 3179, 3234, 3248, 3262, 3832
Zero-point energy: 84.0 kcal/mol
Entropy at 298.15 K (vibrations below 60 cm^-1 counted as 60): 391.9 J/(mol K)
Rotational constants (GHz): 2.587, 1.083, 0.949

O/C(=C\C(F)F)C1CC1, C6H8F2O:

17
O/C(=C\C(F)F)C1CC1 C6H8F2O
F -1.86 0.08 -2.85
H 0.11 2.00 1.22
H -2.50 -1.00 -1.30
C 0.88 1.31 1.53
F -1.44 -2.05 -2.62
H 0.51 -0.38 -1.71
C -0.38 -0.48 0.19
H 1.69 1.23 -0.53
C 0.80 -0.10 1.00
C 1.83 0.84 0.47
C -1.62 -0.89 -1.91
C -0.40 -0.55 -1.15
O -1.51 -0.77 0.90
H 2.86 0.66 0.75
H 1.25 1.46 2.53
H 1.14 -0.88 1.67
H -1.37 -0.47 1.81

Vibrational wavenumbers, cm⁻¹: 37, 72, 94, 146, 238, 246, 348, 402, 465, 517, 537, 590, 663, 789, 808, 839, 849, 938, 965, 1052, 1061, 1071, 1093, 1112, 1134, 1173, 1196, 1207, 1231, 1295, 1315, 1382, 1430, 1448, 1473, 1517, 1768, 3141, 3149, 3153, 3162, 3226, 3241, 3255, 3838
Zero-point energy: 83.9 kcal/mol
Entropy at 298.15 K (vibrations below 60 cm^-1 counted as 60): 397.9 J/(mol K)
Rotational constants (GHz): 3.191, 0.823, 0.764

C[Si](C)(C)CC(=O)CC(=O)O, C7H14O3Si:

25
C[Si](C)(C)CC(=O)CC(=O)O C7H14O3Si
C -0.60 2.67 -1.74
C -0.97 1.26 0.40
H -1.61 -2.54 0.86
H 0.74 -0.13 -1.80
O 0.19 3.09 -2.53
O -1.89 2.51 -2.03
H -0.78 -3.06 -0.61
H 2.36 -1.47 1.92
H -0.90 0.06 2.13
Si 0.40 -1.17 0.44
H 1.86 -3.00 1.21
H 1.75 -1.55 -1.58
C -1.08 -2.19 -0.03
C 1.36 -0.66 -1.07
O -2.17 1.11 0.17
H 2.21 -0.03 -0.82
H -2.32 2.06 -1.28
H 0.88 2.13 -0.31
C 1.50 -2.07 1.65
H -0.33 3.26 0.28
C -0.19 2.35 -0.31
C -0.23 0.39 1.34
H 0.63 0.91 1.77
H -1.78 -1.61 -0.63
H 0.96 -2.32 2.56

Vibrational wavenumbers, cm⁻¹: 16, 27, 61, 110, 132, 146, 160, 168, 173, 197, 219, 219, 251, 277, 384, 402, 501, 551, 587, 634, 674, 680, 691, 708, 720, 731, 769, 828, 848, 864, 873, 875, 900, 921, 963, 1075, 1115, 1199, 1216, 1274, 1294, 1298, 1304, 1360, 1439, 1455, 1457, 1459, 1460, 1469, 1470, 1473, 1476, 1718, 1836, 3027, 3030, 3032, 3043, 3056, 3109, 3111, 3114, 3115, 3116, 3120, 3125, 3142, 3456
Zero-point energy: 126.8 kcal/mol
Entropy at 298.15 K (vibrations below 60 cm^-1 counted as 60): 498.8 J/(mol K)
Rotational constants (GHz): 1.605, 0.535, 0.492

O=C(O)CC[SiH2][SiH3], C3H10O2Si2:

17
O=C(O)CC[SiH2][SiH3] C3H10O2Si2
C -0.75 1.22 -0.52
H 3.72 -0.34 -0.06
H -2.67 0.22 -0.33
H 1.86 -1.70 0.58
H 1.68 2.24 -1.24
H -0.77 1.78 0.41
H 2.37 0.32 1.80
Si 2.34 -0.31 0.47
Si 1.04 0.92 -1.03
H -1.51 -0.70 -1.25
C -1.61 -0.03 -0.39
H -1.19 1.87 -1.29
O -0.52 -0.50 1.71
C -1.29 -0.83 0.85
O -2.00 -1.97 0.90
H 1.03 0.22 -2.33
H -1.75 -2.41 1.72

Vibrational wavenumbers, cm⁻¹: 20, 52, 95, 143, 201, 222, 277, 361, 422, 462, 507, 520, 583, 619, 647, 661, 711, 760, 825, 877, 921, 941, 955, 960, 967, 1057, 1146, 1186, 1220, 1304, 1322, 1428, 1450, 1473, 1808, 2206, 2221, 2227, 2245, 2264, 3043, 3048, 3083, 3100, 3771
Zero-point energy: 77.6 kcal/mol
Entropy at 298.15 K (vibrations below 60 cm^-1 counted as 60): 410.6 J/(mol K)
Rotational constants (GHz): 2.367, 1.176, 0.877

O=C(O)[C@@]1(F)CCN(B(O)O)C1, C5H9BFNO4:

21
O=C(O)[C@@]1(F)CCN(B(O)O)C1 C5H9BFNO4
F -0.03 -2.17 0.43
O -0.99 -2.19 2.77
C -1.53 -0.51 -0.29
O 1.40 1.59 -2.65
O -1.74 -0.08 2.66
H 2.10 2.14 -3.01
C -0.61 -0.05 -1.42
H 1.51 -0.32 0.98
H -1.42 -2.11 3.63
B 1.53 1.30 -1.31
C -1.16 -1.01 2.16
H -1.08 0.69 -2.07
C -0.55 -0.94 0.78
H 3.22 2.26 -0.95
H 0.32 0.94 1.35
H -0.31 -0.90 -2.04
C 0.55 0.11 0.69
O 2.57 1.73 -0.51
H -2.12 0.33 0.09
H -2.20 -1.32 -0.57
N 0.54 0.51 -0.71

Vibrational wavenumbers, cm⁻¹: 16, 30, 87, 120, 153, 197, 216, 251, 289, 312, 366, 406, 429, 444, 492, 521, 590, 625, 659, 680, 746, 780, 832, 886, 952, 957, 983, 1002, 1022, 1067, 1122, 1161, 1178, 1204, 1217, 1237, 1263, 1296, 1330, 1363, 1393, 1399, 1428, 1484, 1514, 1530, 1542, 1813, 3038, 3049, 3081, 3103, 3107, 3144, 3763, 3911, 3917
Zero-point energy: 101.1 kcal/mol
Entropy at 298.15 K (vibrations below 60 cm^-1 counted as 60): 451.1 J/(mol K)
Rotational constants (GHz): 1.990, 0.516, 0.487